## Computed tautomers (isolated molecules, 298.15 K, machine-learned potential, ±1.5 kJ/mol)

tautomer A,tautomer B,ΔH (A to B) (kJ/mol),ΔG (A to B) (kJ/mol)
CCSCC(=O)OC,CCSC=C(O)OC,100,101
CNC(=O)CC(=O)O,CNC(=O)C=C(O)O,36,40
CNC(=O)CC(=O)O,CN=C(O)C=C(O)O,96,102
CNC(=O)CC(=O)O,CNC(O)=CC(=O)O,26,30
CNC(=O)CC(=O)O,CN=C(O)CC(=O)O,58,60
CCCOC(=O)NCF,CCCOC(O)=NCF,76,76
O=C(C=CCF)CF,OC(C=CCF)=CF,28,31
FC(F)c1c[nH]cn1,FC(F)c1cnc[nH]1,3,2
O=C(S)C=CCO,OCC=CC(O)=S,12,15